Computed conformers of CC(C)(C)[N@@]1C[C@H]1S (gas phase, atoms numbered as in the SMILES, hydrogens last, ±0.4 kJ/mol)

conformer  shape                                 ΔE (kJ/mol)
1          C1-C2-N5-C6 -144°; C6-C7-S8-H21 160°  0.0
2          C1-C2-N5-C6 -141°; C6-C7-S8-H21 -70°  6.3